**Conformers, calculated (gas phase, atoms numbered as in the SMILES, hydrogens last, from a machine-learned potential, ±0.4 kJ/mol)**

O=C(O)c1nnc(/C=N/O)s1

conformer,shape,ΔE (kJ/mol)
1,O1-C2-O3-H12 -180°; O1-C2-C4-N5 -180°; N6-C7-C8-N9 179°; C8-N9-O10-H14 -180°; hydrogen bond O3-H···N5 2.12 Å,0.00
2,O1-C2-O3-H12 0°; O1-C2-C4-N5 -179°; N6-C7-C8-N9 180°; C8-N9-O10-H14 -180°,7.89
3,O1-C2-O3-H12 0°; O1-C2-C4-N5 1°; N6-C7-C8-N9 180°; C8-N9-O10-H14 -180°,13.01
4,O1-C2-O3-H12 -180°; O1-C2-C4-N5 180°; N6-C7-C8-N9 1°; C8-N9-O10-H14 -180°; hydrogen bond O3-H···N5 2.13 Å,20.08

O=C(O)c1nnc(/C=N\O)s1

conformer,shape,ΔE (kJ/mol)
1,O1-C2-O3-H12 -180°; O1-C2-C4-N5 -180°; N6-C7-C8-N9 -180°; C8-N9-O10-H14 180°; hydrogen bond O3-H···N5 2.12 Å,0.00
2,O1-C2-O3-H12 0°; O1-C2-C4-N5 -180°; N6-C7-C8-N9 180°; C8-N9-O10-H14 -180°,7.94
3,O1-C2-O3-H12 0°; O1-C2-C4-N5 0°; N6-C7-C8-N9 -180°; C8-N9-O10-H14 -180°,12.87
4,O1-C2-O3-H12 180°; O1-C2-C4-N5 -180°; N6-C7-C8-N9 0°; C8-N9-O10-H14 0°; hydrogen bond O3-H···N5 2.15 Å; hydrogen bond O10-H···N6 1.79 Å,14.53
5,O1-C2-O3-H12 0°; O1-C2-C4-N5 -179°; N6-C7-C8-N9 0°; C8-N9-O10-H14 0°; hydrogen bond O10-H···N6 1.78 Å,19.22

CS(=O)(=O)[C@@H]1N[C@H](S)Cc2ccccc21

conformer,shape,ΔE (kJ/mol)
1,C1-S2-C5-N6 69°; N6-C7-S8-H22 -61°,0.00
2,C1-S2-C5-N6 67°; N6-C7-S8-H22 149°,7.28
3,C1-S2-C5-N6 -52°; N6-C7-S8-H22 -61°,8.67
4,C1-S2-C5-N6 -61°; N6-C7-S8-H22 57°,13.20
5,C1-S2-C5-N6 -167°; N6-C7-S8-H22 70°,15.01

CN(C)[C@@H]1CO[C@@H](S(C)(=O)=O)C1

conformer,shape,ΔE (kJ/mol)
1,C1-N2-C4-C5 -63°; O6-C7-S8-C9 -56°,0.00
2,C1-N2-C4-C5 -74°; O6-C7-S8-C9 -55°,2.39

CN(C)[C@@H]1CO[C@H](S(C)(=O)=O)C1

conformer,shape,ΔE (kJ/mol)
1,C1-N2-C4-C5 177°; O6-C7-S8-C9 56°,0.00
2,C1-N2-C4-C5 -162°; O6-C7-S8-C9 57°,2.56
3,C1-N2-C4-C5 61°; O6-C7-S8-C9 52°,9.92
4,C1-N2-C4-C5 -63°; O6-C7-S8-C9 -51°,11.03
5,C1-N2-C4-C5 167°; O6-C7-S8-C9 -22°,11.85

O=C(c1cc(C(F)F)ncn1)c1ncno1

conformer,shape,ΔE (kJ/mol)
1,O1-C2-C3-C4 28°; C4-C5-C6-F7 -33°; O1-C2-C12-N13 -146°,0.00
2,O1-C2-C3-C4 -25°; C4-C5-C6-F7 -35°; O1-C2-C12-N13 142°,0.11
3,O1-C2-C3-C4 20°; C4-C5-C6-F7 -56°; O1-C2-C12-N13 42°,2.01
4,O1-C2-C3-C4 147°; C4-C5-C6-F7 55°; O1-C2-C12-N13 171°,5.43